Bond strengths, computed (gas phase, 298.15 K, machine-learned potential, ±2 kJ/mol)

FC(F)(F)OC[SiH2]Br:

bond	radicals formed	bond dissociation enthalpy (kJ/mol)
C-Si	[CH2]OC(F)(F)F + [SiH2]Br	350
C-O	[O]C(F)(F)F + [CH2][SiH2]Br	381
Si-H	FC(F)(F)OC[SiH]Br + [H] (hydrogen atom)	386
C-H	FC(F)(F)O[CH][SiH2]Br + [H] (hydrogen atom)	396
Br-Si	FC(F)(F)OC[SiH2] + [Br] (bromine atom)	400
C-O	F[C](F)F + [O]C[SiH2]Br	408
C-F	[F] (fluorine atom) + F[C](F)OC[SiH2]Br	537

FC(F)(F)OC[SiH3]:

bond	radicals formed	bond dissociation enthalpy (kJ/mol)
C-Si	[CH2]OC(F)(F)F + [SiH3]	346
C-O	[O]C(F)(F)F + [CH2][SiH3]	384
Si-H	FC(F)(F)OC[SiH2] + [H] (hydrogen atom)	389
C-H	FC(F)(F)O[CH][SiH3] + [H] (hydrogen atom)	396
C-O	F[C](F)F + [O]C[SiH3]	408
C-F	[F] (fluorine atom) + F[C](F)OC[SiH3]	537

FC(F)(F)O[SiH2]CCCl:

bond	radicals formed	bond dissociation enthalpy (kJ/mol)
C-Cl	[CH2]C[SiH2]OC(F)(F)F + [Cl] (chlorine atom)	342
C-C	[CH2][SiH2]OC(F)(F)F + [CH2]Cl	358
C-Si	FC(F)(F)O[SiH2] + [CH2]CCl	377
Si-H	FC(F)(F)O[SiH]CCCl + [H] (hydrogen atom)	396
C-H	FC(F)(F)O[SiH2]C[CH]Cl + [H] (hydrogen atom)	401
C-H	FC(F)(F)O[SiH2][CH]CCl + [H] (hydrogen atom)	411
C-O	F[C](F)F + [O][SiH2]CCCl	486
C-F	[F] (fluorine atom) + F[C](F)O[SiH2]CCCl	535
O-Si	[O]C(F)(F)F + [SiH2]CCCl	541

FC(F)(F)O[SiH2]CCl:

bond	radicals formed	bond dissociation enthalpy (kJ/mol)
C-Cl	[CH2][SiH2]OC(F)(F)F + [Cl] (chlorine atom)	335
C-Si	FC(F)(F)O[SiH2] + [CH2]Cl	367
C-H	FC(F)(F)O[SiH2][CH]Cl + [H] (hydrogen atom)	398
Si-H	FC(F)(F)O[SiH]CCl + [H] (hydrogen atom)	398
C-O	F[C](F)F + [O][SiH2]CCl	486
C-F	[F] (fluorine atom) + F[C](F)O[SiH2]CCl	535
O-Si	[O]C(F)(F)F + [SiH2]CCl	539

FC(F)(F)[SiH2]Cc1ccc(C(F)(F)F)cc1:

bond	radicals formed	bond dissociation enthalpy (kJ/mol)
C-Si	FC(F)(F)[SiH2] + [CH2]c1ccc(C(F)(F)F)cc1	327
C-Si	F[C](F)F + FC(F)(F)c1ccc(C[SiH2])cc1	365
C-H	FC(F)(F)[SiH2][CH]c1ccc(C(F)(F)F)cc1 + [H] (hydrogen atom)	371
Si-H	FC(F)(F)[SiH]Cc1ccc(C(F)(F)F)cc1 + [H] (hydrogen atom)	391
C-C	[CH2][SiH2]C(F)(F)F + FC(F)(F)c1cc[c]cc1	425
C-C	FC(F)(F)[SiH2]Cc1cc[c]cc1 + F[C](F)F	464
C-H	FC(F)(F)[SiH2]Cc1[c]cc(C(F)(F)F)cc1 + [H] (hydrogen atom)	474
C-H	FC(F)(F)[SiH2]Cc1c[c]c(C(F)(F)F)cc1 + [H] (hydrogen atom)	478
C-F	F[C](F)c1ccc(C[SiH2]C(F)(F)F)cc1 + [F] (fluorine atom)	499
C-F	[F] (fluorine atom) + F[C](F)[SiH2]Cc1ccc(C(F)(F)F)cc1	500

FC(F)(F)c1ccc(C[SiH3])cc1:

bond	radicals formed	bond dissociation enthalpy (kJ/mol)
C-Si	[CH2]c1ccc(C(F)(F)F)cc1 + [SiH3]	315
C-H	FC(F)(F)c1ccc([CH][SiH3])cc1 + [H] (hydrogen atom)	373
Si-H	FC(F)(F)c1ccc(C[SiH2])cc1 + [H] (hydrogen atom)	386
C-C	FC(F)(F)c1cc[c]cc1 + [CH2][SiH3]	427
C-C	F[C](F)F + [SiH3]Cc1cc[c]cc1	466
C-H	FC(F)(F)c1c[c]c(C[SiH3])cc1 + [H] (hydrogen atom)	474
C-H	FC(F)(F)c1[c]cc(C[SiH3])cc1 + [H] (hydrogen atom)	477
C-F	[F] (fluorine atom) + F[C](F)c1ccc(C[SiH3])cc1	500

FC(F)(F)c1ccc([SiH2]CCCl)cc1:

bond	radicals formed	bond dissociation enthalpy (kJ/mol)
C-Cl	[CH2]C[SiH2]c1ccc(C(F)(F)F)cc1 + [Cl] (chlorine atom)	347
C-Si	FC(F)(F)c1ccc([SiH2])cc1 + [CH2]CCl	360
C-C	[CH2][SiH2]c1ccc(C(F)(F)F)cc1 + [CH2]Cl	363
Si-H	FC(F)(F)c1ccc([SiH]CCCl)cc1 + [H] (hydrogen atom)	383
C-H	FC(F)(F)c1ccc([SiH2]C[CH]Cl)cc1 + [H] (hydrogen atom)	402
C-H	FC(F)(F)c1ccc([SiH2][CH]CCl)cc1 + [H] (hydrogen atom)	410
C-Si	FC(F)(F)c1cc[c]cc1 + [SiH2]CCCl	422
C-C	F[C](F)F + ClCC[SiH2]c1cc[c]cc1	460
C-H	FC(F)(F)c1c[c]c([SiH2]CCCl)cc1 + [H] (hydrogen atom)	467
C-H	FC(F)(F)c1[c]cc([SiH2]CCCl)cc1 + [H] (hydrogen atom)	476
C-F	[F] (fluorine atom) + F[C](F)c1ccc([SiH2]CCCl)cc1	497

FC(F)C[SiH2]c1ccco1:

bond	radicals formed	bond dissociation enthalpy (kJ/mol)
C-Si	[CH2]C(F)F + [SiH2]c1ccco1	373
Si-H	FC(F)C[SiH]c1ccco1 + [H] (hydrogen atom)	383
C-C	F[CH]F + [CH2][SiH2]c1ccco1	394
C-H	F[C](F)C[SiH2]c1ccco1 + [H] (hydrogen atom)	422
C-H	FC(F)[CH][SiH2]c1ccco1 + [H] (hydrogen atom)	423
C-Si	FC(F)C[SiH2] + [c]1ccco1	461
C-H	FC(F)C[SiH2]c1cc[c]o1 + [H] (hydrogen atom)	500
C-H	FC(F)C[SiH2]c1[c]cco1 + [H] (hydrogen atom)	500
C-H	FC(F)C[SiH2]c1c[c]co1 + [H] (hydrogen atom)	502
C-F	[F] (fluorine atom) + F[CH]C[SiH2]c1ccco1	504